## Isomers of C8H16N2O2 (computed, isolated molecules, 298.15 K, ±2 kJ/mol)

isomer	ΔH relative to the lowest isomer listed (kJ/mol)
CC(=O)NCC(C)(C)NC(C)=O	0.0
CC(=O)NCC[C@H](C)NC(C)=O	2.5
CC(=O)NC/C(=N\O)C(C)(C)C	205.6